Computed conformers (isolated molecules, atoms numbered as in the SMILES, hydrogens last, from a machine-learned potential, ±0.1 kcal/mol)

CCSc1n[nH]nc1/C=N/[C@@H]1CCCCc2ncoc21:

{"conformer": "1", "shape": "C1-C2-S3-C4 77°; C2-S3-C4-N5 4°; N7-C8-C9-N10 178°; C9-N10-C11-C12 126°", "delta_e_kcal_per_mol": 0.00}
{"conformer": "2", "shape": "C1-C2-S3-C4 -179°; C2-S3-C4-N5 0°; N7-C8-C9-N10 -179°; C9-N10-C11-C12 -127°", "delta_e_kcal_per_mol": 0.01}
{"conformer": "3", "shape": "C1-C2-S3-C4 -63°; C2-S3-C4-N5 118°; N7-C8-C9-N10 -171°; C9-N10-C11-C12 122°", "delta_e_kcal_per_mol": 1.89}
{"conformer": "4", "shape": "C1-C2-S3-C4 -179°; C2-S3-C4-N5 0°; N7-C8-C9-N10 -179°; C9-N10-C11-C12 -122°", "delta_e_kcal_per_mol": 3.11}
{"conformer": "5", "shape": "C1-C2-S3-C4 -77°; C2-S3-C4-N5 -4°; N7-C8-C9-N10 -179°; C9-N10-C11-C12 92°", "delta_e_kcal_per_mol": 3.30}

CCSc1n[nH]nc1/C=N\[C@@H]1CCCCc2ncoc21:

{"conformer": "1", "shape": "C1-C2-S3-C4 73°; C2-S3-C4-N5 14°; N7-C8-C9-N10 25°; C9-N10-C11-C12 -100°", "delta_e_kcal_per_mol": 0.00}
{"conformer": "2", "shape": "C1-C2-S3-C4 68°; C2-S3-C4-N5 -112°; N7-C8-C9-N10 40°; C9-N10-C11-C12 -146°", "delta_e_kcal_per_mol": 0.01}
{"conformer": "3", "shape": "C1-C2-S3-C4 73°; C2-S3-C4-N5 15°; N7-C8-C9-N10 14°; C9-N10-C11-C12 -138°", "delta_e_kcal_per_mol": 0.43}
{"conformer": "4", "shape": "C1-C2-S3-C4 177°; C2-S3-C4-N5 9°; N7-C8-C9-N10 14°; C9-N10-C11-C12 -135°", "delta_e_kcal_per_mol": 0.89}

CCSc1nc(C)co1:

{"conformer": "1", "shape": "C1-C2-S3-C4 76°; C2-S3-C4-N5 6°", "delta_e_kcal_per_mol": 0.00}
{"conformer": "2", "shape": "C1-C2-S3-C4 -180°; C2-S3-C4-N5 0°", "delta_e_kcal_per_mol": 0.65}
{"conformer": "3", "shape": "C1-C2-S3-C4 -70°; C2-S3-C4-N5 162°", "delta_e_kcal_per_mol": 1.80}
{"conformer": "4", "shape": "C1-C2-S3-C4 180°; C2-S3-C4-N5 180°", "delta_e_kcal_per_mol": 2.35}

CCSc1nc(C)nc2c(Br)c(CO)c(O)c(C)c12:

{"conformer": "1", "shape": "C1-C2-S3-C4 79°; C2-S3-C4-N5 3°; C10-C12-C13-O14 130°; C12-C13-O14-H30 -67°; C12-C15-O16-H31 25°; hydrogen bond O16-H···O14 1.83 Å", "delta_e_kcal_per_mol": 0.00}
{"conformer": "2", "shape": "C1-C2-S3-C4 179°; C2-S3-C4-N5 1°; C10-C12-C13-O14 130°; C12-C13-O14-H30 -67°; C12-C15-O16-H31 25°; hydrogen bond O16-H···O14 1.83 Å", "delta_e_kcal_per_mol": 0.43}
{"conformer": "3", "shape": "C1-C2-S3-C4 -180°; C2-S3-C4-N5 -1°; C10-C12-C13-O14 -131°; C12-C13-O14-H30 -180°; C12-C15-O16-H31 -26°; hydrogen bond O16-H···O14 1.79 Å", "delta_e_kcal_per_mol": 1.70}
{"conformer": "4", "shape": "C1-C2-S3-C4 78°; C2-S3-C4-N5 4°; C10-C12-C13-O14 177°; C12-C13-O14-H30 -180°; C12-C15-O16-H31 1°; hydrogen bond O16-H···O14 1.68 Å", "delta_e_kcal_per_mol": 2.19}

CCSc1nc(Cl)ccc1C(=O)O:

{"conformer": "1", "shape": "C1-C2-S3-C4 78°; C2-S3-C4-N5 3°; C9-C10-C11-O12 178°; C10-C11-O13-H21 180°", "delta_e_kcal_per_mol": 0.00}
{"conformer": "2", "shape": "C1-C2-S3-C4 179°; C2-S3-C4-N5 0°; C9-C10-C11-O12 180°; C10-C11-O13-H21 180°", "delta_e_kcal_per_mol": 0.40}
{"conformer": "3", "shape": "C1-C2-S3-C4 -78°; C2-S3-C4-N5 -4°; C9-C10-C11-O12 6°; C10-C11-O13-H21 180°", "delta_e_kcal_per_mol": 1.21}
{"conformer": "4", "shape": "C1-C2-S3-C4 179°; C2-S3-C4-N5 0°; C9-C10-C11-O12 1°; C10-C11-O13-H21 -180°", "delta_e_kcal_per_mol": 1.65}

CCSc1nc(S(C)(=O)=O)c(C(=O)Nc2nn[nH]n2)o1:

{"conformer": "1", "shape": "C1-C2-S3-C4 77°; C2-S3-C4-N5 2°; N5-C6-S7-C8 -50°; C6-C11-C12-O13 176°; C11-C12-N14-C15 -180°; hydrogen bond N14-H···O9 1.79 Å", "delta_e_kcal_per_mol": 0.00}
{"conformer": "2", "shape": "C1-C2-S3-C4 75°; C2-S3-C4-N5 6°; N5-C6-S7-C8 51°; C6-C11-C12-O13 178°; C11-C12-N14-C15 180°; hydrogen bond N14-H···O9 1.79 Å", "delta_e_kcal_per_mol": 1.15}
{"conformer": "3", "shape": "C1-C2-S3-C4 -73°; C2-S3-C4-N5 172°; N5-C6-S7-C8 45°; C6-C11-C12-O13 -176°; C11-C12-N14-C15 -179°; hydrogen bond N14-H···O9 1.80 Å", "delta_e_kcal_per_mol": 1.46}
{"conformer": "4", "shape": "C1-C2-S3-C4 -180°; C2-S3-C4-N5 -179°; N5-C6-S7-C8 47°; C6-C11-C12-O13 -171°; C11-C12-N14-C15 -179°; hydrogen bond N14-H···O9 1.79 Å", "delta_e_kcal_per_mol": 2.28}
{"conformer": "5", "shape": "C1-C2-S3-C4 -77°; C2-S3-C4-N5 -3°; N5-C6-S7-C8 121°; C6-C11-C12-O13 13°; C11-C12-N14-C15 180°", "delta_e_kcal_per_mol": 2.93}